# Vibrations of C[C@@H](O[C@H](O)/C=C/c1c(C(C)(C)C)nnc(N)c1F)c1nnco1, C15H20FN5O3 (computed, gas phase, harmonic)

Harmonic vibrations (cm^-1): 13, 19, 31, 45, 61, 71, 81, 89, 110, 124, 148, 176, 183, 194, 204, 214, 241, 245, 271, 280, 294, 306, 310, 327, 338, 342, 374, 386, 399, 406, 430, 446, 472, 511, 522, 530, 554, 570, 606, 608, 634, 657, 695, 699, 728, 751, 774, 796, 846, 858, 864, 934, 948, 952, 962, 964, 967, 974, 980, 1002, 1014, 1037, 1042, 1051, 1059, 1074, 1129, 1133, 1140, 1148, 1159, 1173, 1238, 1244, 1254, 1255, 1263, 1277, 1315, 1328, 1336, 1355, 1356, 1373, 1400, 1404, 1410, 1414, 1429, 1435, 1440, 1482, 1488, 1492, 1495, 1496, 1505, 1508, 1512, 1526, 1560, 1576, 1623, 1627, 1668, 1706, 3035, 3036, 3041, 3042, 3047, 3055, 3105, 3108, 3118, 3124, 3139, 3142, 3145, 3146, 3193, 3232, 3299, 3582, 3703, 3804
Zero-point energy: 221.0 kcal/mol
Entropy at 298.15 K (vibrations below 60 cm^-1 counted as 60): 680.3 J/(mol K)
Rotational constants (GHz): 0.444, 0.113, 0.095